Computed conformers of COc1ccc(CC(=N)OCC#N)cc1 (gas phase, atoms numbered as in the SMILES, hydrogens last, ±0.004 eV):

conformer	shape	ΔE (eV)
1	C1-O2-C3-C4 180°; C5-C6-C7-C8 92°; C6-C7-C8-N9 3°; C7-C8-O10-C11 -176°; C8-O10-C11-C12 76°	0.000
2	C1-O2-C3-C4 180°; C5-C6-C7-C8 84°; C6-C7-C8-N9 1°; C7-C8-O10-C11 -180°; C8-O10-C11-C12 180°	0.001
3	C1-O2-C3-C4 -1°; C5-C6-C7-C8 92°; C6-C7-C8-N9 0°; C7-C8-O10-C11 -178°; C8-O10-C11-C12 76°	0.003